Heats of reaction, computed (gas phase, 298.15 K, ±2 to 4 kJ/mol)

reaction: type; reaction enthalpy (kJ/mol)
- CC(C)(C)CC(=O)CC(O)CF + ClCl (chlorine) -> CC(C)(C)CC(=O)C(Cl)C(O)CF + Cl (hydrogen chloride): chlorination of a saturated carbon; -112
- CC(C)(C)CC(=O)CC(O)CF + CO (methanol) -> COC(O)(CC(O)CF)CC(C)(C)C: addition of methanol to the carbonyl group; -19
- CC(C)(C)CC(=O)CC(O)CF + C (methane) -> CC(O)CC(=O)CC(C)(C)C + CF (fluoromethane): exchange of groups with methane; 21
- CC(C)(C)CC(=O)CC(O)CF -> CC(C)(C)CC(=O)CC(=O)CF + [H][H] (hydrogen): loss of hydrogen from the alcohol; 80
- CC(C)(C)CC(=O)CC(O)CF + C#N (hydrogen cyanide) -> CC(C)(C)CC(O)(C#N)CC(O)CF: addition of hydrogen cyanide to the carbonyl group; -33
- CC(C)(C)CC(=O)CC(O)CF + O (water) -> CC(C)(C)CC(O)(O)CC(O)CF: hydration of the carbonyl group; -9
- CC(C)(C)CC(=O)CC(O)CF + [H][H] (hydrogen) -> CC(C)(C)CC(O)CC(O)CF: hydrogenation of the C=O bond; -56
- CC(C)(C)CC(=O)CC(O)CF + CN (methylamine) -> CN=C(CC(O)CF)CC(C)(C)C + O (water): imine formation with methylamine; 1
- CC(C)(C)C(NC(=O)c1ccccc1)C1CC1 + [H][H] (hydrogen) -> CCCC(NC(=O)c1ccccc1)C(C)(C)C: opening of the three-membered ring with hydrogen; -148
- CC(C)(C)C(NC(=O)c1ccccc1)C1CC1 + O[N+](=O)[O-] (nitric acid) -> CC(C)(C)C(NC(=O)c1ccccc1[N+](=O)[O-])C1CC1 + O (water): nitration of the aromatic ring with nitric acid; -105
- CC(C)(C)C(NC(=O)c1ccccc1)C1CC1 + C (methane) -> CC(C)(C)C (neopentane) + O=C(NCC1CC1)c1ccccc1: exchange of groups with methane; 19
- CC(C)(C)C(NC(=O)c1ccccc1)C1CC1 + ClCl (chlorine) -> CC(C)(C)C(NC(=O)c1ccccc1Cl)C1CC1 + Cl (hydrogen chloride): chlorination of the aromatic ring; -114
- CC(C)(C)C(NC(=O)c1ccccc1)C1CC1 + ClCl (chlorine) -> CC(C)(C)C(NC(=O)c1ccccc1)C1CC1Cl + Cl (hydrogen chloride): chlorination of a saturated carbon; -120
- CC(C)(C)C(NC(=O)c1ccccc1)C1CC1 + O[N+](=O)[O-] (nitric acid) -> CC(C)(C)C(NC(=O)c1cccc([N+](=O)[O-])c1)C1CC1 + O (water): nitration of the aromatic ring with nitric acid; -127
- CC(C)(C)C(NC(=O)c1ccccc1)C1CC1 + [H][H] (hydrogen) -> CC(C)C(NC(=O)c1ccccc1)C(C)(C)C: opening of the three-membered ring with hydrogen; -143
- CC(C)(C)C(NC(=O)c1ccccc1)C1CC1 + ClCl (chlorine) -> CC(C)(C)C(NC(=O)c1ccc(Cl)cc1)C1CC1 + Cl (hydrogen chloride): chlorination of the aromatic ring; -123
- CC(C)COC(=O)C(O)c1ccccc1 + O (water) -> CC(C)CO + O=C(O)C(O)c1ccccc1: hydrolysis of the C(=O)-O bond; 28
- CC(C)COC(=O)C(O)c1ccccc1 + O[N+](=O)[O-] (nitric acid) -> CC(C)COC(=O)C(O)c1ccccc1[N+](=O)[O-] + O (water): nitration of the aromatic ring with nitric acid; -106
- CC(C)COC(=O)C(O)c1ccccc1 + ClCl (chlorine) -> CC(C)COC(=O)C(O)(Cl)c1ccccc1 + Cl (hydrogen chloride): chlorination of a saturated carbon; -125
- CC(C)COC(=O)C(O)c1ccccc1 + ClCl (chlorine) -> CC(C)COC(=O)C(O)c1cccc(Cl)c1 + Cl (hydrogen chloride): chlorination of the aromatic ring; -123
- CC(C)COC(=O)C(O)c1ccccc1 + ClCl (chlorine) -> CC(C)COC(=O)C(O)c1ccc(Cl)cc1 + Cl (hydrogen chloride): chlorination of the aromatic ring; -123
- CC(C)COC(=O)C(O)c1ccccc1 -> CC(C)COC(=O)C(=O)c1ccccc1 + [H][H] (hydrogen): loss of hydrogen from the alcohol; 88
- CC(C)COC(=O)C(O)c1ccccc1 + C (methane) -> CC(C)COC(=O)CO + Cc1ccccc1 (toluene): exchange of groups with methane; 24
- CC(C)COC(=O)C(O)c1ccccc1 + ClCl (chlorine) -> CC(CCl)COC(=O)C(O)c1ccccc1 + Cl (hydrogen chloride): chlorination of a saturated carbon; -120
- C=CCCNC(=O)CN + [H][H] (hydrogen) -> CCCCNC(=O)CN: hydrogenation of the C=C bond; -124
- C=CCCNC(=O)CN + ClCl (chlorine) -> C=CCC(Cl)NC(=O)CN + Cl (hydrogen chloride): chlorination of a saturated carbon; -129
- C=CCCNC(=O)CN + BrBr (bromine) -> NCC(=O)NCCC(Br)CBr: addition of bromine to the C=C bond; -127
- C=CCCNC(=O)CN + C=CC=C (1,3-butadiene) -> NCC(=O)NCCC1CC=CCC1: Diels-Alder reaction with 1,3-butadiene; -161
- C=CCCNC(=O)CN + ClCl (chlorine) -> C=CCCNC(=O)C(N)Cl + Cl (hydrogen chloride): chlorination of a saturated carbon; -132
- C=CCCNC(=O)CN + Br (hydrogen bromide) -> CC(Br)CCNC(=O)CN: addition of hydrogen bromide to the C=C bond; -86
- C=CCCNC(=O)CN + C (methane) -> C=C (ethylene) + CCCNC(=O)CN: exchange of groups with methane; 23
- C=CCCNC(=O)CN + Cl (hydrogen chloride) -> NCC(=O)NCCCCCl: addition of hydrogen chloride to the C=C bond; -61
- O=C(O)c1ccc[nH]1 + CN (methylamine) -> CNC(=O)c1ccc[nH]1 + O (water): condensation of the acid with methylamine; -33
- O=C(O)c1ccc[nH]1 + O[N+](=O)[O-] (nitric acid) -> O=C(O)c1ccc([N+](=O)[O-])[nH]1 + O (water): nitration of the aromatic ring with nitric acid; -122
- O=C(O)c1ccc[nH]1 -> c1cc[nH]c1 (pyrrole) + O=C=O (carbon dioxide): loss of carbon dioxide; -6
- O=C(O)c1ccc[nH]1 + ClCl (chlorine) -> O=C(O)c1ccc(Cl)[nH]1 + Cl (hydrogen chloride): chlorination of the aromatic ring; -116
- O=C(O)c1ccc[nH]1 + ClCl (chlorine) -> O=C(O)c1cc(Cl)c[nH]1 + Cl (hydrogen chloride): chlorination of the aromatic ring; -116
- O=C(O)c1ccc[nH]1 + C (methane) -> Cc1ccc[nH]1 + O=CO (formic acid): exchange of groups with methane; 50
- O=C(O)c1ccc[nH]1 + O[N+](=O)[O-] (nitric acid) -> O=C(O)c1cc([N+](=O)[O-])c[nH]1 + O (water): nitration of the aromatic ring with nitric acid; -126
- O=C(O)c1ccc[nH]1 + CO (methanol) -> COC(=O)c1ccc[nH]1 + O (water): esterification with methanol; -25
- C=C(C)C1CCC(c2ccco2)C1 + C (methane) -> C=CC (propene) + CC1CCC(c2ccco2)C1: exchange of groups with methane; 22
- C=C(C)C1CCC(c2ccco2)C1 + BrBr (bromine) -> CC(Br)(CBr)C1CCC(c2ccco2)C1: addition of bromine to the C=C bond; -131
- C=C(C)C1CCC(c2ccco2)C1 + Br (hydrogen bromide) -> CC(C)(Br)C1CCC(c2ccco2)C1: addition of hydrogen bromide to the C=C bond; -86
- C=C(C)C1CCC(c2ccco2)C1 + ClCl (chlorine) -> C=C(CCl)C1CCC(c2ccco2)C1 + Cl (hydrogen chloride): chlorination of a saturated carbon; -117
- C=C(C)C1CCC(c2ccco2)C1 + O[N+](=O)[O-] (nitric acid) -> C=C(C)C1CCC(c2ccc([N+](=O)[O-])o2)C1 + O (water): nitration of the aromatic ring with nitric acid; -113
- C=C(C)C1CCC(c2ccco2)C1 + O (water) -> CC(CO)C1CCC(c2ccco2)C1: addition of water to the C=C bond; -27
- C=C(C)C1CCC(c2ccco2)C1 + Br (hydrogen bromide) -> CC(CBr)C1CCC(c2ccco2)C1: addition of hydrogen bromide to the C=C bond; -65
- C=C(C)C1CCC(c2ccco2)C1 + ClCl (chlorine) -> C=C(C)C1CCC(c2occc2Cl)C1 + Cl (hydrogen chloride): chlorination of the aromatic ring; -113
- O=Cc1ccc(P(=O)(O)O)cc1 + C#N (hydrogen cyanide) -> N#CC(O)c1ccc(P(=O)(O)O)cc1: addition of hydrogen cyanide to the carbonyl group; -33
- O=Cc1ccc(P(=O)(O)O)cc1 + [H][H] (hydrogen) -> O=P(O)(O)c1ccc(CO)cc1: hydrogenation of the C=O bond; -63
- O=Cc1ccc(P(=O)(O)O)cc1 + OO (hydrogen peroxide) -> O=C(O)c1ccc(P(=O)(O)O)cc1 + O (water): oxidation of the C(=O)-H group with hydrogen peroxide; -366
- O=Cc1ccc(P(=O)(O)O)cc1 + O[N+](=O)[O-] (nitric acid) -> O=Cc1ccc(P(=O)(O)O)c([N+](=O)[O-])c1 + O (water): nitration of the aromatic ring with nitric acid; -112
- O=Cc1ccc(P(=O)(O)O)cc1 + CO (methanol) -> COC(O)c1ccc(P(=O)(O)O)cc1: addition of methanol to the carbonyl group; -39
- O=Cc1ccc(P(=O)(O)O)cc1 + O (water) -> O=P(O)(O)c1ccc(C(O)O)cc1: hydration of the carbonyl group; -18
- O=Cc1ccc(P(=O)(O)O)cc1 + ClCl (chlorine) -> O=Cc1ccc(P(=O)(O)O)cc1Cl + Cl (hydrogen chloride): chlorination of the aromatic ring; -113
- O=Cc1ccc(P(=O)(O)O)cc1 + C (methane) -> C=O (formaldehyde) + Cc1ccc(P(=O)(O)O)cc1: exchange of groups with methane; 46
- CC=CC(=O)CNC(C)=O + BrBr (bromine) -> CC(=O)NCC(=O)C(Br)C(C)Br: addition of bromine to the C=C bond; -95
- CC=CC(=O)CNC(C)=O + Cl (hydrogen chloride) -> CCC(Cl)C(=O)CNC(C)=O: addition of hydrogen chloride to the C=C bond; -42
- CC=CC(=O)CNC(C)=O + [H][H] (hydrogen) -> CCCC(=O)CNC(C)=O: hydrogenation of the C=C bond; -110
- CC=CC(=O)CNC(C)=O + C=CC=C (1,3-butadiene) -> CC(=O)NCC(=O)C1CC=CCC1C: Diels-Alder reaction with 1,3-butadiene; -156
- CC=CC(=O)CNC(C)=O + O (water) -> CC=CC(O)(O)CNC(C)=O: hydration of the carbonyl group; -17
- CC=CC(=O)CNC(C)=O + CN (methylamine) -> CC=CC(CNC(C)=O)=NC + O (water): imine formation with methylamine; -5
- CC=CC(=O)CNC(C)=O + O (water) -> CC(=O)O (acetic acid) + CC=CC(=O)CN: hydrolysis of the C(=O)-N bond; 29
- CC=CC(=O)CNC(C)=O + C#N (hydrogen cyanide) -> CC=CC(O)(C#N)CNC(C)=O: addition of hydrogen cyanide to the carbonyl group; -36
- OCc1ccc(C(F)(F)F)s1 + C (methane) -> CO (methanol) + Cc1ccc(C(F)(F)F)s1: exchange of groups with methane; 17
- OCc1ccc(C(F)(F)F)s1 + O[N+](=O)[O-] (nitric acid) -> O=[N+]([O-])c1cc(CO)sc1C(F)(F)F + O (water): nitration of the aromatic ring with nitric acid; -95
- OCc1ccc(C(F)(F)F)s1 -> O=Cc1ccc(C(F)(F)F)s1 + [H][H] (hydrogen): loss of hydrogen from the alcohol; 62
- OCc1ccc(C(F)(F)F)s1 + ClCl (chlorine) -> OCc1sc(C(F)(F)F)cc1Cl + Cl (hydrogen chloride): chlorination of the aromatic ring; -110
- OCc1ccc(C(F)(F)F)s1 + ClCl (chlorine) -> OCc1cc(Cl)c(C(F)(F)F)s1 + Cl (hydrogen chloride): chlorination of the aromatic ring; -107
- OCc1ccc(C(F)(F)F)s1 + O[N+](=O)[O-] (nitric acid) -> O=[N+]([O-])c1cc(C(F)(F)F)sc1CO + O (water): nitration of the aromatic ring with nitric acid; -119
- OCc1ccc(C(F)(F)F)s1 + ClCl (chlorine) -> OC(Cl)c1ccc(C(F)(F)F)s1 + Cl (hydrogen chloride): chlorination of a saturated carbon; -129
- OCc1ccc(C(F)(F)F)s1 + C (methane) -> Cc1ccc(CO)s1 + FC(F)F (fluoroform): exchange of groups with methane; 12
- Cc1cnccc1N + ClCl (chlorine) -> Cc1cnc(Cl)cc1N + Cl (hydrogen chloride): chlorination of the aromatic ring; -131
- Cc1cnccc1N + O[N+](=O)[O-] (nitric acid) -> Cc1c(N)ccnc1[N+](=O)[O-] + O (water): nitration of the aromatic ring with nitric acid; -117
- Cc1cnccc1N + O[N+](=O)[O-] (nitric acid) -> Cc1cnc([N+](=O)[O-])cc1N + O (water): nitration of the aromatic ring with nitric acid; -127
- Cc1cnccc1N + ClCl (chlorine) -> Nc1ccncc1CCl + Cl (hydrogen chloride): chlorination of a saturated carbon; -119
- Cc1cnccc1N + ClCl (chlorine) -> Cc1cncc(Cl)c1N + Cl (hydrogen chloride): chlorination of the aromatic ring; -126
- COC(=O)C1CC(=O)N(C)C1 + C (methane) -> CC1CC(=O)N(C)C1 + COC=O (methyl formate): exchange of groups with methane; 33
- COC(=O)C1CC(=O)N(C)C1 + ClCl (chlorine) -> COC(=O)C1CC(=O)N(CCl)C1 + Cl (hydrogen chloride): chlorination of a saturated carbon; -126
- COC(=O)C1CC(=O)N(C)C1 + O (water) -> CN1CC(C(=O)O)CC1=O + CO (methanol): hydrolysis of the C(=O)-O bond; 22
- COC(=O)C1CC(=O)N(C)C1 + ClCl (chlorine) -> CN1CC(C(=O)OCCl)CC1=O + Cl (hydrogen chloride): chlorination of a saturated carbon; -117
- COc1ccc(CC=CC2CCC2)cc1 + ClCl (chlorine) -> ClCOc1ccc(CC=CC2CCC2)cc1 + Cl (hydrogen chloride): chlorination of a saturated carbon; -127
- COc1ccc(CC=CC2CCC2)cc1 + C (methane) -> C=CCc1ccc(OC)cc1 + CC1CCC1 (methylcyclobutane): exchange of groups with methane; 23
- COc1ccc(CC=CC2CCC2)cc1 + ClCl (chlorine) -> COc1ccc(CC=CC2CCC2)cc1Cl + Cl (hydrogen chloride): chlorination of the aromatic ring; -116
- COc1ccc(CC=CC2CCC2)cc1 + [H][H] (hydrogen) -> CCCCC=CCc1ccc(OC)cc1: opening of the four-membered ring with hydrogen; -141
- COc1ccc(CC=CC2CCC2)cc1 + Br (hydrogen bromide) -> COc1ccc(CC(Br)CC2CCC2)cc1: addition of hydrogen bromide to the C=C bond; -77
- COc1ccc(CC=CC2CCC2)cc1 + O (water) -> COc1ccc(CCC(O)C2CCC2)cc1: addition of water to the C=C bond; -44
- COc1ccc(CC=CC2CCC2)cc1 + C=CC=C (1,3-butadiene) -> COc1ccc(CC2CC=CCC2C2CCC2)cc1: Diels-Alder reaction with 1,3-butadiene; -164
- COc1ccc(CC=CC2CCC2)cc1 + [H][H] (hydrogen) -> COc1ccc(CCCC2CCC2)cc1: hydrogenation of the C=C bond; -117